## Calculated bonds broken and formed (gas phase, 298.15 K, bond dissociation enthalpies in kJ/mol, ±2 kJ/mol)

CC(C)c1ccc2cc(Cl)oc2c1 + N → CN + CCc1ccc2cc(Cl)oc2c1; broken C-C in CC(C)c1ccc2cc(Cl)oc2c1 316.3, N-H in N 448.6; formed C-N in CN 352.4, C-H in CCc1ccc2cc(Cl)oc2c1 361.7; ΔH 764.9 - 714.1 = 50.8 kJ/mol